Calculated geometry and vibrations of C#C[C@H]1COC[C@@]1(CNc1ccsc1)/N=C/c1cnccn1, C16H16N4OS (gas phase, Å, at the energy minimum):

38
C#C[C@H]1COC[C@@]1(CNc1ccsc1)/N=C/c1cnccn1
C 0.7043 -0.2152 0.0014
H 1.2207 1.3286 1.3850
C -0.6830 -2.1327 0.0338
C -1.9273 -2.8501 -0.2965
N -4.1049 -2.8788 -1.2735
H -2.8885 -1.2023 -1.2911
S 1.0152 5.2530 -0.2507
C 1.0291 0.6911 -1.1906
C -2.9789 -2.2343 -0.9835
H 1.9519 -2.0037 -0.1261
C 1.8862 -1.0727 0.4385
O 1.6987 -1.3785 1.8179
H 3.2555 6.0461 -0.7887
H 0.1328 1.2650 -1.4324
H -2.9094 2.1344 1.6614
H 2.8119 -0.5082 0.3094
C 1.9651 2.9396 -0.7965
H -5.0823 -4.6900 -1.0903
H -3.2086 -5.7933 0.1390
H -0.2120 -1.0912 2.5552
H -0.1445 3.1101 -0.1599
C 0.8057 3.5553 -0.4004
C -0.8667 1.1776 1.4317
H 1.0601 -0.1081 3.3061
C -4.1724 -4.1500 -0.8663
H 4.0287 3.5895 -1.2855
N 2.1621 1.5677 -0.9674
H 1.2308 0.0466 -2.0484
H 2.9459 1.3733 -1.5655
C -3.1314 -4.7635 -0.1826
C 3.0324 3.8728 -0.9789
C 2.6535 5.1564 -0.7214
H 0.0290 -2.7002 0.6382
C -1.9520 1.6872 1.5563
N -0.5048 -0.9397 -0.3675
C 0.7016 -0.5219 2.3658
N -2.0008 -4.1200 0.1094
C 0.4465 0.5603 1.3145

Vibrational wavenumbers, cm⁻¹: 24, 27, 33, 54, 60, 80, 100, 106, 124, 149, 163, 187, 228, 246, 259, 266, 296, 311, 359, 419, 432, 442, 461, 490, 496, 511, 554, 578, 604, 614, 635, 646, 655, 659, 676, 682, 688, 701, 772, 773, 797, 854, 863, 872, 880, 886, 898, 944, 952, 975, 989, 994, 1005, 1019, 1033, 1042, 1074, 1085, 1097, 1102, 1119, 1161, 1174, 1189, 1200, 1205, 1226, 1247, 1258, 1267, 1276, 1308, 1315, 1321, 1337, 1371, 1387, 1395, 1402, 1409, 1438, 1466, 1489, 1505, 1526, 1535, 1536, 1579, 1612, 1622, 1697, 2176, 3031, 3037, 3040, 3055, 3068, 3087, 3090, 3108, 3180, 3196, 3204, 3206, 3250, 3256, 3460, 3618
Zero-point energy: 186.6 kcal/mol
Entropy at 298.15 K (vibrations below 60 cm^-1 counted as 60): 610.3 J/(mol K)
Rotational constants (GHz): 0.573, 0.123, 0.115